**Enthalpies of homolysis of CCCC(=O)OCC(F)(F)F (computed, isolated molecules, 298.15 K, from a machine-learned potential, ±0.5 kcal/mol)**

bond: radicals formed, enthalpy of homolysis (kcal/mol)
C-C: [CH2]C + [CH2]C(=O)OCC(F)(F)F, 86.1
C-O: CCCC([O])=O + [CH2]C(F)(F)F, 87.9
C-C: [CH3] + [CH2]CC(=O)OCC(F)(F)F, 90.0
C-H: CC[CH]C(=O)OCC(F)(F)F + [H], 94.1
C-C: [CH2]CC + O=[C]OCC(F)(F)F, 95.7
C-C: [CH2]OC(=O)CCC + F[C](F)F, 96.5
C-H: C[CH]CC(=O)OCC(F)(F)F + [H], 99.7
C-H: CCCC(=O)O[CH]C(F)(F)F + [H], 99.7
C-O: CCC[C]=O + [O]CC(F)(F)F, 100.1
C-H: [CH2]CCC(=O)OCC(F)(F)F + [H], 101.9
C-F: CCCC(=O)OC[C](F)F + [F], 126.9